## Reaction enthalpies from bond strengths (calculated, isolated molecules, 298.15 K, bond dissociation enthalpies in kcal/mol, from a machine-learned potential, ±0.5 kcal/mol)

O=C(CF)CCl + CCl (chloromethane) → CCCl (chloroethane) + O=C(Cl)CF; broken C-C in O=C(CF)CCl 79.8, C-Cl in CCl (chloromethane) 83.6; formed C-C in CCCl (chloroethane) 89.2, C-Cl in O=C(Cl)CF 83.6; ΔH 163.4 - 172.8 = -9.4 kcal/mol

O=C(CO)CB(O)O + [H][H] (hydrogen) → CB(O)O + O=CCO; broken C-C in O=C(CO)CB(O)O 87.4, H-H in [H][H] (hydrogen) 104.1; formed C-H in CB(O)O 98.8, C-H in O=CCO 91.5; ΔH 191.5 - 190.3 = 1.2 kcal/mol